Proton affinities, calculated (gas phase, 298.15 K, from a machine-learned potential, ±0.6 kcal/mol):

CC(N)c1ccc(C(F)(F)F)cc1

| ion formed | atom | proton affinity (kcal/mol) |
| --- | --- | --- |
| CC([NH3+])c1ccc(C(F)(F)F)cc1 | N | 216.1 |

N#CCNS(=O)(=O)c1cccc(CO)c1

| ion formed | atom | proton affinity (kcal/mol) |
| --- | --- | --- |
| N#CCNS(=O)(=O)c1cccc(C[OH2+])c1 | O | 204.1 |
| N#CCNS(=O)(=[OH+])c1cccc(CO)c1 | O | 192.8 |

c1ccc(C2CCN(C3CC3)C2)cc1

| ion formed | atom | proton affinity (kcal/mol) |
| --- | --- | --- |
| c1ccc(C2CC[NH+](C3CC3)C2)cc1 | N | 232.8 |